## Conformers (calculated, isolated molecules, atoms numbered as in the SMILES, hydrogens last, machine-learned potential, ±0.004 eV)

### C[C@@H]1CCC[C@@H]1N

conformer: shape | energy above the lowest (eV)
1: C5-C6-N7-H19 62° | 0.000
2: C5-C6-N7-H19 -176° | 0.041

### C[C@@H]1CCC[C@@H]1N(C)C

1: C5-C6-N7-C8 58° | 0.000
2: C5-C6-N7-C8 77° | 0.139
3: C5-C6-N7-C8 -31° | 0.197
4: C5-C6-N7-C8 163° | 0.216

### C[C@@H]1CCC[C@@H]1[N+](=O)[O-]

1: C5-C6-N7-O8 -35° | 0.000
2: C5-C6-N7-O8 164° | 0.067

### C[C@@H]1CCC[C@H]1[N+](=O)[O-]

1: C5-C6-N7-O8 -145° | 0.000
2: C5-C6-N7-O8 63° | 0.040

### CC[C@@H]1CCC[C@@H]1C

1: C1-C2-C3-C4 -65° | 0.000
2: C1-C2-C3-C4 -66° | 0.022
3: C1-C2-C3-C4 -61° | 0.040
4: C1-C2-C3-C4 -155° | 0.072
5: C1-C2-C3-C4 54° | 0.099

### CC[C@@H]1CCC[C@H]1C

1: C1-C2-C3-C4 -62° | 0.000
2: C1-C2-C3-C4 179° | 0.028
3: C1-C2-C3-C4 -72° | 0.071